## Conformers (calculated, isolated molecules, atoms numbered as in the SMILES, hydrogens last, machine-learned potential, ±0.4 kJ/mol)

### C[C@H](C=O)c1ccc([N+](=O)[O-])cc1

conformer: shape, energy above the lowest (kJ/mol)
1: C1-C2-C3-O4 -4°; C1-C2-C5-C6 -113°; C7-C8-N9-O10 -180°, 0.0
2: C1-C2-C3-O4 118°; C1-C2-C5-C6 26°; C7-C8-N9-O10 1°, 4.0
3: C1-C2-C3-O4 -120°; C1-C2-C5-C6 -115°; C7-C8-N9-O10 179°, 4.6

### C1COC[C@H](CS[C@@H]2CCCNC2)C1

1: C4-C5-C6-S7 180°; C5-C6-S7-C8 -59°; C6-S7-C8-C9 -58°; C6 on C5 equatorial; S7 on C8 equatorial, 0.0
2: C4-C5-C6-S7 173°; C5-C6-S7-C8 -74°; C6-S7-C8-C9 -73°; C6 on C5 equatorial; S7 on C8 equatorial, 1.1
3: C4-C5-C6-S7 173°; C5-C6-S7-C8 171°; C6-S7-C8-C9 -170°; C6 on C5 equatorial; S7 on C8 equatorial, 2.0
4: C4-C5-C6-S7 172°; C5-C6-S7-C8 171°; C6-S7-C8-C9 -168°; C6 on C5 equatorial; S7 on C8 axial, 2.0
5: C4-C5-C6-S7 173°; C5-C6-S7-C8 101°; C6-S7-C8-C9 -161°; C6 on C5 equatorial; S7 on C8 equatorial, 2.5